Calculated tautomeric equilibria (gas phase, 298.15 K, ±1.2 to 3 kJ/mol):

tautomer A                         tautomer B                        ΔH (A to B) (kJ/mol)  ΔG (A to B) (kJ/mol)  B at equilibrium (%)
CCCCCC=CO                          CCCCCCC=O                         -33                   -31                   >99
C=C(O)Oc1ncc(N(C)C)[nH]1           CC(=O)Oc1nc(N(C)C)c[nH]1          -104                  -107                  >99
C=C(O)Oc1nc(N(C)C)c[nH]1           CC(=O)Oc1nc(N(C)C)c[nH]1          -93                   -96                   >99
CC(=O)Oc1ncc(N(C)C)[nH]1           CC(=O)Oc1nc(N(C)C)c[nH]1          -13                   -12                   >99
C=C(O)OC(C)Cc1ccc(C(F)(F)F)cc1     CC(=O)OC(C)Cc1ccc(C(F)(F)F)cc1    -112                  -116                  >99
CC(=O)c1ccc2[nH]c(C(F)(F)F)nc2c1   CC(=O)c1ccc2nc(C(F)(F)F)[nH]c2c1  1                     1                     41
CC(O)=c1ccc2c(c1)N=C(C(F)(F)F)N=2  CC(=O)c1ccc2nc(C(F)(F)F)[nH]c2c1  -123                  -121                  >99
C=C(O)c1ccc2[nH]c(C(F)(F)F)nc2c1   CC(=O)c1ccc2nc(C(F)(F)F)[nH]c2c1  -54                   -55                   >99
CC(=O)C1C=CC2=NC(C(F)(F)F)=NC2=C1  CC(=O)c1ccc2nc(C(F)(F)F)[nH]c2c1  -150                  -148                  >99
C=C(O)C(C)N                        CC(=O)C(C)N                       -40                   -46                   >99
CC(=N)C(C)O                        CC(=O)C(C)N                       -16                   -21                   >99
C=C(N)C(C)O                        CC(=O)C(C)N                       -43                   -49                   >99
CC(N)=C(C)O                        CC(=O)C(C)N                       -26                   -30                   >99
CNC(O)=C(F)CS(C)(=O)=O             CNC(=O)C(F)CS(C)(=O)=O            -97                   -101                  >99
CN=C(O)C(F)CS(C)(=O)=O             CNC(=O)C(F)CS(C)(=O)=O            -64                   -68                   >99
N#Cc1ccc(C2C=C(O)OC2=O)cc1         N#Cc1ccc(C2CC(=O)OC2=O)cc1        -81                   -81                   >99
N#Cc1ccc(-c2cc(O)oc2O)cc1          N#Cc1ccc(C2CC(=O)OC2=O)cc1        -126                  -123                  >99
N#Cc1ccc(C2=C(O)OC(=O)C2)cc1       N#Cc1ccc(C2CC(=O)OC2=O)cc1        -57                   -57                   >99
COc1cc(C(F)(F)F)n[nH]1             COc1cc(C(F)(F)F)[nH]n1            -5                    -5                    88